**Effects of one substituent (computed, gas phase, 298.15 K, machine-learned potential, ±0.5 kcal/mol)**

Addition of hydrogen cyanide to the carbonyl group with C#N:

{"substituent": "dimethylamino", "molecule": "COC(=O)c1cccc(C(=O)CN(C)C)c1", "product": "COC(=O)c1cccc(C(O)(C#N)CN(C)C)c1", "reaction_enthalpy_kcal_per_mol": -11.3}
{"substituent": "amino", "molecule": "COC(=O)c1cccc(C(=O)CN)c1", "product": "COC(=O)c1cccc(C(O)(C#N)CN)c1", "reaction_enthalpy_kcal_per_mol": -11.3}
{"substituent": "methoxycarbonyl", "molecule": "COC(=O)CC(=O)c1cccc(C(=O)OC)c1", "product": "COC(=O)CC(O)(C#N)c1cccc(C(=O)OC)c1", "reaction_enthalpy_kcal_per_mol": -11.0}
{"substituent": "carboxy", "molecule": "COC(=O)c1cccc(C(=O)CC(=O)O)c1", "product": "COC(=O)c1cccc(C(O)(C#N)CC(=O)O)c1", "reaction_enthalpy_kcal_per_mol": -10.5}
{"substituent": "acetamido", "molecule": "COC(=O)c1cccc(C(=O)CNC(C)=O)c1", "product": "COC(=O)c1cccc(C(O)(C#N)CNC(C)=O)c1", "reaction_enthalpy_kcal_per_mol": -10.4}
{"substituent": "bromo", "molecule": "COC(=O)c1cccc(C(=O)CBr)c1", "product": "COC(=O)c1cccc(C(O)(C#N)CBr)c1", "reaction_enthalpy_kcal_per_mol": -9.7}
{"substituent": "methylthio", "molecule": "COC(=O)c1cccc(C(=O)CSC)c1", "product": "COC(=O)c1cccc(C(O)(C#N)CSC)c1", "reaction_enthalpy_kcal_per_mol": -9.5}
{"substituent": "carbamoyl", "molecule": "COC(=O)c1cccc(C(=O)CC(N)=O)c1", "product": "COC(=O)c1cccc(C(O)(C#N)CC(N)=O)c1", "reaction_enthalpy_kcal_per_mol": -9.1}
{"substituent": "hydroxymethyl", "molecule": "COC(=O)c1cccc(C(=O)CCO)c1", "product": "COC(=O)c1cccc(C(O)(C#N)CCO)c1", "reaction_enthalpy_kcal_per_mol": -8.3}
{"substituent": "ethyl", "molecule": "CCCC(=O)c1cccc(C(=O)OC)c1", "product": "CCCC(O)(C#N)c1cccc(C(=O)OC)c1", "reaction_enthalpy_kcal_per_mol": -8.3}
{"substituent": "hydroxy", "molecule": "COC(=O)c1cccc(C(=O)CO)c1", "product": "COC(=O)c1cccc(C(O)(C#N)CO)c1", "reaction_enthalpy_kcal_per_mol": -8.2}
{"substituent": "H", "molecule": "COC(=O)c1cccc(C(C)=O)c1", "product": "COC(=O)c1cccc(C(C)(O)C#N)c1", "reaction_enthalpy_kcal_per_mol": -7.5}

Bond dissociation enthalpy:

{"substituent": "vinyl", "molecule": "C=CCC(=N)OCC#N", "product": "[CH2]C=C + N#CCO[C]=N", "bond_dissociation_enthalpy_kcal_per_mol": 82.1}
{"substituent": "carboxy", "molecule": "N#CCOC(=N)CC(=O)O", "product": "N#CCO[C]=N + [CH2]C(=O)O", "bond_dissociation_enthalpy_kcal_per_mol": 91.3}
{"substituent": "bromo", "molecule": "N#CCOC(=N)CBr", "product": "N#CCO[C]=N + [CH2]Br", "bond_dissociation_enthalpy_kcal_per_mol": 93.7}
{"substituent": "oxiranyl", "molecule": "N#CCOC(=N)CC1CO1", "product": "N#CCO[C]=N + [CH2]C1CO1", "bond_dissociation_enthalpy_kcal_per_mol": 94.1}
{"substituent": "methyl", "molecule": "CCC(=N)OCC#N", "product": "[CH2]C + N#CCO[C]=N", "bond_dissociation_enthalpy_kcal_per_mol": 95.7}
{"substituent": "H", "molecule": "CC(=N)OCC#N", "product": "[CH3] + N#CCO[C]=N", "bond_dissociation_enthalpy_kcal_per_mol": 97.3}

{"substituent": "H", "molecule": "CC(=O)CC(C)(N)O", "product": "CC(=O)CC(C)(N)[O] + [H]", "bond_dissociation_enthalpy_kcal_per_mol": 107.1}
{"substituent": "methoxymethyl", "molecule": "COCCC(N)(O)CC(C)=O", "product": "COCCC(N)([O])CC(C)=O + [H]", "bond_dissociation_enthalpy_kcal_per_mol": 107.5}
{"substituent": "dimethylamino", "molecule": "CC(=O)CC(N)(O)CN(C)C", "product": "CC(=O)CC(N)([O])CN(C)C + [H]", "bond_dissociation_enthalpy_kcal_per_mol": 108.3}
{"substituent": "ethynyl", "molecule": "C#CCC(N)(O)CC(C)=O", "product": "C#CCC(N)([O])CC(C)=O + [H]", "bond_dissociation_enthalpy_kcal_per_mol": 109.0}
{"substituent": "chloromethyl", "molecule": "CC(=O)CC(N)(O)CCCl", "product": "CC(=O)CC(N)([O])CCCl + [H]", "bond_dissociation_enthalpy_kcal_per_mol": 109.1}
{"substituent": "cyano", "molecule": "CC(=O)CC(N)(O)CC#N", "product": "CC(=O)CC(N)([O])CC#N + [H]", "bond_dissociation_enthalpy_kcal_per_mol": 109.3}
{"substituent": "fluoro", "molecule": "CC(=O)CC(N)(O)CF", "product": "CC(=O)CC(N)([O])CF + [H]", "bond_dissociation_enthalpy_kcal_per_mol": 109.5}